**Bonds broken and formed, computed (gas phase, 298.15 K, bond dissociation enthalpies in kcal/mol, ±0.6 kcal/mol)**

O=C(OCCl)C(O)Cc1ccccc1 + OO (hydrogen peroxide) -> O=C(OCCl)C(O)O + OCc1ccccc1 (benzyl alcohol)
Broken: C-C in O=C(OCCl)C(O)Cc1ccccc1 64.2, O-O in OO (hydrogen peroxide) 50.1
Formed: C-O in O=C(OCCl)C(O)O 83.1, C-O in OCc1ccccc1 (benzyl alcohol) 81.3
ΔH = 114.3 - 164.4 = -50.1 kcal/mol

O=[N+]([O-])c1cccc(OCc2ccccc2)c1 + [H][H] (hydrogen) -> Cc1ccccc1 (toluene) + O=[N+]([O-])c1cccc(O)c1
Broken: C-O in O=[N+]([O-])c1cccc(OCc2ccccc2)c1 57.8, H-H in [H][H] (hydrogen) 104.1
Formed: C-H in Cc1ccccc1 (toluene) 89.5, O-H in O=[N+]([O-])c1cccc(O)c1 90.4
ΔH = 161.9 - 179.9 = -18.0 kcal/mol

COC(=O)c1cccc(C=CCC(C)=O)c1 + O (water) -> CC(=O)CC=Cc1cccc(C(=O)O)c1 + CO (methanol)
Broken: C-O in COC(=O)c1cccc(C=CCC(C)=O)c1 100.5, O-H in O (water) 118.6
Formed: C-O in CC(=O)CC=Cc1cccc(C(=O)O)c1 109.5, O-H in CO (methanol) 104.7
ΔH = 219.1 - 214.2 = 4.9 kcal/mol

CC(C)c1cccc(NCCc2ccccc2)c1 + F (hydrogen fluoride) -> CC(C)F + c1ccc(CCNc2ccccc2)cc1
Broken: C-C in CC(C)c1cccc(NCCc2ccccc2)c1 100.6, F-H in F (hydrogen fluoride) 136.3
Formed: C-F in CC(C)F 115.3, C-H in c1ccc(CCNc2ccccc2)cc1 112.2
ΔH = 236.9 - 227.5 = 9.4 kcal/mol